# Acidities (computed, isolated molecules, 298.15 K, ±0.5 kcal/mol)

## C#CCOC(=O)C(N)N(C)C

ion formed	atom	deprotonation enthalpy (kcal/mol)
[C-]#CCOC(=O)C(N)N(C)C	C	367.0
C#CCOC(=O)[C-](N)N(C)C	C	368.8
C#CCOC(=O)C([NH-])N(C)C	N	379.4

## C#CCOC(=O)C(N)O

ion formed	atom	deprotonation enthalpy (kcal/mol)
C#CCOC(=O)C(N)[O-]	O	360.1
[C-]#CCOC(=O)C(N)O	C	367.1
C#CCOC(=O)[C-](N)O	C	369.2
C#CCOC(=O)C([NH-])O	N	372.9

## C#CCOC(=O)C(N)S

ion formed	atom	deprotonation enthalpy (kcal/mol)
C#CCOC(=O)C(N)[S-]	S	340.3
C#CCOC(=O)[C-](N)S	C	359.9
[C-]#CCOC(=O)C(N)S	C	365.5

## C=CC(N)C(=O)OC

ion formed	atom	deprotonation enthalpy (kcal/mol)
C=C[C-](N)C(=O)OC	C	354.7
C=CC([NH-])C(=O)OC	N	384.6

## C=CC(N)C(=O)OCBr

ion formed	atom	deprotonation enthalpy (kcal/mol)
C=C[C-](N)C(=O)OCBr	C	341.9
C=CC([NH-])C(=O)OCBr	N	377.6

## C=CC(N)C(=O)OCC

ion formed	atom	deprotonation enthalpy (kcal/mol)
C=C[C-](N)C(=O)OCC	C	354.4
C=CC([NH-])C(=O)OCC	N	384.8

## C=CC(N)C(=O)OCC(=O)O

ion formed	atom	deprotonation enthalpy (kcal/mol)
C=CC(N)C(=O)OCC(=O)[O-]	O	332.2
C=C[C-](N)C(=O)OCC(=O)O	C	335.0
C=CC(N)C(=O)O[CH-]C(=O)O	C	359.8

## C=CC(N)C(=O)OCC(=O)OC

ion formed	atom	deprotonation enthalpy (kcal/mol)
C=C[C-](N)C(=O)OCC(=O)OC	C	351.2
C=CC(N)C(=O)O[CH-]C(=O)OC	C	363.1
C=CC([NH-])C(=O)OCC(=O)OC	N	382.0